Bond dissociation enthalpy by substituent, calculated (isolated molecules, 298.15 K, ±0.02 eV)

substituent: molecule | product | bond dissociation enthalpy (eV)
- amino: Nc1cocc1[N+](=O)[O-] | Nc1[c]occ1[N+](=O)[O-] + [H] | 5.152
- tert-butyl: CC(C)(C)c1cocc1[N+](=O)[O-] | CC(C)(C)c1[c]occ1[N+](=O)[O-] + [H] | 5.206
- isopropyl: CC(C)c1cocc1[N+](=O)[O-] | CC(C)c1[c]occ1[N+](=O)[O-] + [H] | 5.224
- cyclopropyl: O=[N+]([O-])c1cocc1C1CC1 | O=[N+]([O-])c1co[c]c1C1CC1 + [H] | 5.236
- methyl: Cc1cocc1[N+](=O)[O-] | Cc1[c]occ1[N+](=O)[O-] + [H] | 5.243
- H: O=[N+]([O-])c1ccoc1 | O=[N+]([O-])c1c[c]oc1 + [H] | 5.244
- aminomethyl: NCc1cocc1[N+](=O)[O-] | NCc1[c]occ1[N+](=O)[O-] + [H] | 5.245
- phenyl: O=[N+]([O-])c1cocc1-c1ccccc1 | O=[N+]([O-])c1co[c]c1-c1ccccc1 + [H] | 5.249
- hydroxymethyl: O=[N+]([O-])c1cocc1CO | O=[N+]([O-])c1co[c]c1CO + [H] | 5.257
- methylthio: CSc1cocc1[N+](=O)[O-] | CSc1[c]occ1[N+](=O)[O-] + [H] | 5.277
- mercapto: O=[N+]([O-])c1cocc1S | O=[N+]([O-])c1co[c]c1S + [H] | 5.285
- methoxycarbonyl: COC(=O)c1cocc1[N+](=O)[O-] | COC(=O)c1[c]occ1[N+](=O)[O-] + [H] | 5.293
- cyano: N#Cc1cocc1[N+](=O)[O-] | N#Cc1[c]occ1[N+](=O)[O-] + [H] | 5.303
- trifluoromethyl: O=[N+]([O-])c1cocc1C(F)(F)F | O=[N+]([O-])c1co[c]c1C(F)(F)F + [H] | 5.303
- chloro: O=[N+]([O-])c1cocc1Cl | O=[N+]([O-])c1co[c]c1Cl + [H] | 5.310
- carbamoyl: NC(=O)c1cocc1[N+](=O)[O-] | NC(=O)c1[c]occ1[N+](=O)[O-] + [H] | 5.319
- fluoro: O=[N+]([O-])c1cocc1F | O=[N+]([O-])c1co[c]c1F + [H] | 5.322
- carboxy: O=C(O)c1cocc1[N+](=O)[O-] | O=C(O)c1[c]occ1[N+](=O)[O-] + [H] | 5.332
- methylsulfonyl: CS(=O)(=O)c1cocc1[N+](=O)[O-] | CS(=O)(=O)c1[c]occ1[N+](=O)[O-] + [H] | 5.340
- nitro: O=[N+]([O-])c1cocc1[N+](=O)[O-] | O=[N+]([O-])c1[c]occ1[N+](=O)[O-] + [H] | 5.343

- tert-butyl: CC(C)(C)c1ccc(F)s1 | CC(C)(C)c1[c]cc(F)s1 + [H] | 4.970
- acetyl: CC(=O)c1ccc(F)s1 | CC(=O)c1[c]cc(F)s1 + [H] | 4.996
- aminomethyl: NCc1ccc(F)s1 | NCc1[c]cc(F)s1 + [H] | 4.996
- methyl: Cc1ccc(F)s1 | Cc1[c]cc(F)s1 + [H] | 4.998
- H: Fc1cccs1 (2-fluorothiophene) | Fc1c[c]cs1 + [H] | 5.004
- dimethylamino: CN(C)c1ccc(F)s1 | CN(C)c1[c]cc(F)s1 + [H] | 5.013
- amino: Nc1ccc(F)s1 | Nc1[c]cc(F)s1 + [H] | 5.024
- methylthio: CSc1ccc(F)s1 | CSc1[c]cc(F)s1 + [H] | 5.029
- acetamido: CC(=O)Nc1ccc(F)s1 | CC(=O)Nc1[c]cc(F)s1 + [H] | 5.032
- formyl: O=Cc1ccc(F)s1 | O=Cc1[c]cc(F)s1 + [H] | 5.033
- acetoxy: CC(=O)Oc1ccc(F)s1 | CC(=O)Oc1[c]cc(F)s1 + [H] | 5.035
- methoxy: COc1ccc(F)s1 | COc1[c]cc(F)s1 + [H] | 5.044
- ethynyl: C#Cc1ccc(F)s1 | C#Cc1[c]cc(F)s1 + [H] | 5.053
- carboxy: O=C(O)c1ccc(F)s1 | O=C(O)c1[c]cc(F)s1 + [H] | 5.064
- methoxycarbonyl: COC(=O)c1ccc(F)s1 | COC(=O)c1[c]cc(F)s1 + [H] | 5.065
- trifluoromethyl: Fc1ccc(C(F)(F)F)s1 | Fc1c[c]c(C(F)(F)F)s1 + [H] | 5.077
- chloro: Fc1ccc(Cl)s1 | Fc1c[c]c(Cl)s1 + [H] | 5.078
- cyano: N#Cc1ccc(F)s1 | N#Cc1[c]cc(F)s1 + [H] | 5.080
- fluoro: Fc1ccc(F)s1 | Fc1[c]cc(F)s1 + [H] | 5.111
- nitro: O=[N+]([O-])c1ccc(F)s1 | O=[N+]([O-])c1[c]cc(F)s1 + [H] | 5.142

- propargyl: C#CCCC(=N)OCN | C#CCCC(=N)O[CH]N + [H] | 4.123
- methoxymethyl: COCCC(=N)OCN | COCCC(=N)O[CH]N + [H] | 4.164
- H: CC(=N)OCN | CC(=N)O[CH]N + [H] | 4.245
- carboxy: N=C(CC(=O)O)OCN | N=C(CC(=O)O)O[CH]N + [H] | 4.247
- methylsulfonyl: CS(=O)(=O)CC(=N)OCN | CS(=O)(=O)CC(=N)O[CH]N + [H] | 4.274
- 4-chlorophenyl: N=C(Cc1ccc(Cl)cc1)OCN | N=C(Cc1ccc(Cl)cc1)O[CH]N + [H] | 4.278
- dimethylamino: CN(C)CC(=N)OCN | CN(C)CC(=N)O[CH]N + [H] | 4.285
- trifluoromethyl: N=C(CC(F)(F)F)OCN | N=C(CC(F)(F)F)O[CH]N + [H] | 4.287
- methoxy: COCC(=N)OCN | COCC(=N)O[CH]N + [H] | 4.290
- phenoxy: N=C(COc1ccccc1)OCN | N=C(COc1ccccc1)O[CH]N + [H] | 4.294
- chloro: N=C(CCl)OCN | N=C(CCl)O[CH]N + [H] | 4.294